## Calculated reaction thermochemistry (isolated molecules, 298.15 K, ±0.6 kcal/mol)

reaction	ΔH (kcal/mol)	ΔG (kcal/mol)
OB(O)OCC(F)(F)F + C = CCOB(O)O + FC(F)F	6.0	4.2
OB(O)OCC(F)(F)F + ClCl = OB(O)OC(Cl)C(F)(F)F + Cl	-27.1	-26.4
OB(O)OCC(F)(F)F + C = CC(F)(F)F + COB(O)O	0.8	-1.1
OB(O)OCC1CO1 + C = CC1CO1 + COB(O)O	4.2	0.8
OB(O)OCC1CO1 + O = OCC(O)COB(O)O	-23.2	-13.3
OB(O)OCC1CO1 + ClCl = OB(O)OCC1(Cl)CO1 + Cl	-31.8	-31.7
OB(O)OCC1CO1 + ClCl = OB(O)OC(Cl)C1CO1 + Cl	-30.7	-31.1
OB(O)OCCCl + ClCl = OB(O)OCC(Cl)Cl + Cl	-26.8	-25.9
OB(O)OCCCl + C = CCCl + COB(O)O	4.6	2.2
OB(O)OCCCl + C = CCOB(O)O + CCl	3.5	2.3
OB(O)OCCCl + O = OCCOB(O)O + Cl	4.8	5.5
OB(O)OCCCl = C=COB(O)O + Cl	11.9	1.5
OB(O)OCCCl + ClCl = OB(O)OC(Cl)CCl + Cl	-31.6	-30.8
OB(O)OCCF + ClCl = OB(O)OC(Cl)CF + Cl	-31.6	-31.0
OB(O)OCCF + C = CCF + COB(O)O	3.9	1.4
OB(O)OCCF + C = CCOB(O)O + CF	4.5	3.2
OB(O)OCCF + ClCl = OB(O)OCC(F)Cl + Cl	-30.4	-29.9